Computed vibrations of O=C(OCF)[C@@H](O)S, C3H5FO3S (gas phase, harmonic)

Frequencies (harmonic, cm-1): 55, 63, 103, 197, 227, 245, 322, 352, 413, 442, 593, 629, 732, 778, 904, 974, 1058, 1100, 1122, 1192, 1211, 1295, 1313, 1322, 1444, 1468, 1523, 1807, 2693, 3110, 3123, 3188, 3764
Zero-point energy: 232 kJ/mol
Entropy at 298.15 K (vibrations below 60 cm^-1 counted as 60): 394.0 J/(mol K)
Rotational constants (GHz): 2.840, 1.067, 0.893